**Enthalpies of isomers (computed, gas phase, 298.15 K)**

C7H10N2OS (±2 kJ/mol):

{"isomer": "CCOc1nsc2c1CCN2", "relative_enthalpy_kj_per_mol": 152}
{"isomer": "NCNC(=O)Cc1cccs1", "relative_enthalpy_kj_per_mol": 51}
{"isomer": "CC(C)c1cnc(C(N)=O)s1", "relative_enthalpy_kj_per_mol": 0}

C8H16OS2 (±0.9 kJ/mol):

{"isomer": "CO[C@@H]1CCSCCC[C@H]1S", "relative_enthalpy_kj_per_mol": 3}
{"isomer": "CO[C@@H]1CCSCCC[C@@H]1S", "relative_enthalpy_kj_per_mol": 0}

C11H11NO2Si (±1 kJ/mol):

{"isomer": "N#Cc1ccc(CC(=O)/C=C(/O)[SiH3])cc1", "relative_enthalpy_kj_per_mol": 16}
{"isomer": "N#Cc1ccc(CC(=O)/C=C(\\O)[SiH3])cc1", "relative_enthalpy_kj_per_mol": 0}

C7H12O2S (±0.8 kJ/mol):

{"isomer": "C=CO[C@@H](/C=C\\C)[S@@](C)=O", "relative_enthalpy_kj_per_mol": 4}
{"isomer": "C=CO[C@@H](/C=C\\C)[S@](C)=O", "relative_enthalpy_kj_per_mol": 3}
{"isomer": "C=CO[C@@H](/C=C/C)[S@](C)=O", "relative_enthalpy_kj_per_mol": 1}
{"isomer": "C=CO[C@@H](/C=C/C)[S@@](C)=O", "relative_enthalpy_kj_per_mol": 0}

C11H21FN2 (±3 kJ/mol):

{"isomer": "C=C[C@@]1(CC)CCC[C@H](NN)[C@@H](F)C1", "relative_enthalpy_kj_per_mol": 149}
{"isomer": "NN[C@@H]1CCC[C@@H]1C[C@H]1CC[C@H](F)C1", "relative_enthalpy_kj_per_mol": 86}
{"isomer": "CC(C)[C@@H](N)[N@@]1[C@@H]2[C@@H](F)CCC[C@@]21C", "relative_enthalpy_kj_per_mol": 58}
{"isomer": "CN(C)[C@@]12CCCN[C@H]1[C@H](F)CCC2", "relative_enthalpy_kj_per_mol": 43}
{"isomer": "CC(C)(C)[C@@]12C[C@@H](F)CC[C@@H]1NCN2", "relative_enthalpy_kj_per_mol": 6}
{"isomer": "NC[C@@H]1NCCC[C@@H]2CC[C@@H](F)C[C@H]21", "relative_enthalpy_kj_per_mol": 0}

C18H35N5 (±1.4 kJ/mol):

{"isomer": "CN[C@@H]1CNC[C@@]2(CNC3CCCCCC3)[C@H]1[C@@H]1CNCN[C@@H]12", "relative_enthalpy_kj_per_mol": 36}
{"isomer": "CN[C@@H]1CNC[C@@]2(CNC3CCCCCC3)[C@@H]1[C@@H]1CNCN[C@H]12", "relative_enthalpy_kj_per_mol": 13}
{"isomer": "CN[C@@H]1CNC[C@@]2(CNC3CCCCCC3)[C@@H]1[C@H]1CNCN[C@H]12", "relative_enthalpy_kj_per_mol": 0}

C6H6FNO2 (±1.9 kJ/mol):

{"isomer": "C#C/C=N\\OC(=O)CCF", "relative_enthalpy_kj_per_mol": 337}
{"isomer": "COC(=O)n1cccc1F", "relative_enthalpy_kj_per_mol": 43}
{"isomer": "COc1cc(F)cc(O)n1", "relative_enthalpy_kj_per_mol": 0}

C8H10OS2 (±0.9 kJ/mol):

{"isomer": "C=C[C@@H](c1cccs1)[S@@](C)=O", "relative_enthalpy_kj_per_mol": 1}
{"isomer": "C=C[C@@H](c1cccs1)[S@](C)=O", "relative_enthalpy_kj_per_mol": 0}